**Reaction thermochemistry (computed, gas phase, 298.15 K, ±0.4 to 1 kcal/mol)**

reaction	type	heat of reaction (kcal/mol)
CC (ethane) + O=CNc1ccc2ccc(C3CC3)cc2n1 -> CC(=O)Nc1ccc2ccc(C3CC3)cc2n1 + C (methane)	reverse of the exchange of groups with methane	-8.9
CC(=O)Nc1ccc2cc([N+](=O)[O-])c(C3CC3)cc2n1 + O (water) -> CC(=O)Nc1ccc2ccc(C3CC3)cc2n1 + O[N+](=O)[O-] (nitric acid)	reverse of the nitration of the aromatic ring with nitric acid	27.3
Cc1cccnc1Cl + FC(F)F (fluoroform) -> FC(F)(F)c1cccnc1Cl + C (methane)	reverse of the exchange of groups with methane	0.1
O=[N+]([O-])c1ccnc(Cl)c1C(F)(F)F + O (water) -> FC(F)(F)c1cccnc1Cl + O[N+](=O)[O-] (nitric acid)	reverse of the nitration of the aromatic ring with nitric acid	17.1
O=C(O)C1CC2CCC(Cl)C1C2 + Cl (hydrogen chloride) -> O=C(O)C1CC2CCCC1C2 + ClCl (chlorine)	reverse of the chlorination of a saturated carbon	32.3
COC(=O)C1CC2CCCC1C2 + O (water) -> O=C(O)C1CC2CCCC1C2 + CO (methanol)	reverse of the esterification with methanol	4.9
[O-][O+]=CCC(O)Cl + Cl (hydrogen chloride) -> [O-][O+]=CCCO + ClCl (chlorine)	reverse of the chlorination of a saturated carbon	33.2
O=CCC=[O+][O-] + [H][H] (hydrogen) -> [O-][O+]=CCCO	reverse of the loss of hydrogen from the alcohol	-18.3